**Tautomeric equilibria, computed (gas phase, 298.15 K, ±0.018 eV)**

| tautomer A | tautomer B | ΔH (A to B) (eV) | ΔG (A to B) (eV) |
| --- | --- | --- | --- |
| COC(=O)CC(C)(O)O | COC(O)=CC(C)(O)O | 1.094 | 1.102 |
| COC(=O)CC(O)(O)C(N)=O | COC(=O)CC(O)(O)C(=N)O | 0.510 | 0.538 |
| COC(=O)CC(O)(O)C(N)=O | COC(O)=CC(O)(O)C(=N)O | 1.786 | 1.771 |
| COC(=O)CC(O)(O)C(N)=O | COC(O)=CC(O)(O)C(N)=O | 1.045 | 1.038 |
| COC(=O)CC(O)(O)N(C)C | COC(O)=CC(O)(O)N(C)C | 1.098 | 1.098 |
| COC(=O)CC(O)O | COC(O)=CC(O)O | 1.111 | 1.085 |
| COC(O)(O)CC(C)=O | COC(O)(O)C=C(C)O | 0.481 | 0.471 |
| COC(O)(O)CC(C)=O | C=C(O)CC(O)(O)OC | 0.519 | 0.539 |
| COC(O)(O)CC=O | COC(O)(O)C=CO | 0.354 | 0.357 |